## Computed conformers (gas phase, atoms numbered as in the SMILES, hydrogens last, ±0.4 kJ/mol)

### CC(=O)C[SiH2]C(C)=O

conformer: shape, energy above the lowest (kJ/mol)
1: C1-C2-C4-Si5 134°; C2-C4-Si5-C6 -49°; C4-Si5-C6-C7 163°, 0.0
2: C1-C2-C4-Si5 135°; C2-C4-Si5-C6 -48°; C4-Si5-C6-C7 158°, 0.1
3: C1-C2-C4-Si5 -153°; C2-C4-Si5-C6 50°; C4-Si5-C6-C7 -144°, 0.7
4: C1-C2-C4-Si5 159°; C2-C4-Si5-C6 -51°; C4-Si5-C6-C7 142°, 0.7

### C=CC[C@@H](O)/C=C/C(=O)CN

1: C1-C2-C3-C4 -105°; C2-C3-C4-O5 61°; C3-C4-O5-H18 -44°; C3-C4-C6-C7 107°; C6-C7-C8-O9 179°, 0.0
2: C1-C2-C3-C4 110°; C2-C3-C4-O5 59°; C3-C4-O5-H18 -69°; C3-C4-C6-C7 -121°; C6-C7-C8-O9 1°, 2.9
3: C1-C2-C3-C4 120°; C2-C3-C4-O5 64°; C3-C4-O5-H18 -173°; C3-C4-C6-C7 -112°; C6-C7-C8-O9 179°, 3.6
4: C1-C2-C3-C4 117°; C2-C3-C4-O5 169°; C3-C4-O5-H18 62°; C3-C4-C6-C7 -128°; C6-C7-C8-O9 -177°, 4.7
5: C1-C2-C3-C4 116°; C2-C3-C4-O5 169°; C3-C4-O5-H18 174°; C3-C4-C6-C7 116°; C6-C7-C8-O9 -4°, 4.8

### C=CC[C@@H](O)/C=C\C(=O)CN

1: C1-C2-C3-C4 -107°; C2-C3-C4-O5 62°; C3-C4-O5-H18 -47°; C3-C4-C6-C7 84°; C6-C7-C8-O9 -12°, 0.0
2: C1-C2-C3-C4 123°; C2-C3-C4-O5 63°; C3-C4-O5-H18 -168°; C3-C4-C6-C7 172°; C6-C7-C8-O9 16°; hydrogen bond O5-H···O9 1.95 Å, 1.5
3: C1-C2-C3-C4 -116°; C2-C3-C4-O5 176°; C3-C4-O5-H18 -167°; C3-C4-C6-C7 169°; C6-C7-C8-O9 19°; hydrogen bond O5-H···O9 1.99 Å, 3.6
4: C1-C2-C3-C4 19°; C2-C3-C4-O5 62°; C3-C4-O5-H18 -49°; C3-C4-C6-C7 84°; C6-C7-C8-O9 -12°, 7.0
5: C1-C2-C3-C4 118°; C2-C3-C4-O5 175°; C3-C4-O5-H18 -169°; C3-C4-C6-C7 171°; C6-C7-C8-O9 17°; hydrogen bond O5-H···O9 1.95 Å, 8.3

### CC[C@@H]1CC[C@@H](CO)C[C@@H](NC)C1

1: C1-C2-C3-C4 -70°; C5-C6-C7-O8 -169°; C6-C7-O8-H27 -176°; C9-C10-N11-C12 -80°, 0.0
2: C1-C2-C3-C4 -64°; C5-C6-C7-O8 -62°; C6-C7-O8-H27 177°; C9-C10-N11-C12 -158°, 0.2
3: C1-C2-C3-C4 -177°; C5-C6-C7-O8 66°; C6-C7-O8-H27 66°; C9-C10-N11-C12 -81°, 0.5
4: C1-C2-C3-C4 -167°; C5-C6-C7-O8 -172°; C6-C7-O8-H27 -67°; C9-C10-N11-C12 -165°, 1.4
5: C1-C2-C3-C4 -166°; C5-C6-C7-O8 -173°; C6-C7-O8-H27 -174°; C9-C10-N11-C12 -165°, 1.7

### CC[C@@H]1CC[C@H](CO)C[C@@H](NC)C1

1: C1-C2-C3-C4 -172°; C5-C6-C7-O8 170°; C6-C7-O8-H27 -63°; C9-C10-N11-C12 -69°, 0.0
2: C1-C2-C3-C4 -162°; C5-C6-C7-O8 177°; C6-C7-O8-H27 179°; C9-C10-N11-C12 -67°, 3.9
3: C1-C2-C3-C4 -172°; C5-C6-C7-O8 55°; C6-C7-O8-H27 59°; C9-C10-N11-C12 -65°, 4.3
4: C1-C2-C3-C4 -174°; C5-C6-C7-O8 -61°; C6-C7-O8-H27 65°; C9-C10-N11-C12 -157°, 8.4
5: C1-C2-C3-C4 -171°; C5-C6-C7-O8 167°; C6-C7-O8-H27 73°; C9-C10-N11-C12 -54°, 8.5

### C#CCCC(=O)O[C@@H](C=C)C=O

1: C2-C3-C4-C5 179°; C3-C4-C5-O6 -3°; C4-C5-O7-C8 -178°; C5-O7-C8-C9 175°; O7-C8-C9-C10 1°, 0.0
2: C2-C3-C4-C5 -70°; C3-C4-C5-O6 -29°; C4-C5-O7-C8 172°; C5-O7-C8-C9 170°; O7-C8-C9-C10 -134°, 0.5
3: C2-C3-C4-C5 -68°; C3-C4-C5-O6 -24°; C4-C5-O7-C8 172°; C5-O7-C8-C9 165°; O7-C8-C9-C10 3°, 2.3
4: C2-C3-C4-C5 61°; C3-C4-C5-O6 -156°; C4-C5-O7-C8 173°; C5-O7-C8-C9 158°; O7-C8-C9-C10 -9°, 3.6
5: C2-C3-C4-C5 69°; C3-C4-C5-O6 24°; C4-C5-O7-C8 179°; C5-O7-C8-C9 170°; O7-C8-C9-C10 -135°, 3.7